Calculated positions (Å), displacements from the relaxed shape (Å), forces (eV/Å, ±0.009) and work on the way back, half of force times distance (eV), distorted molecules. Atoms in the order of the SMILES, hydrogens last

C/N=C(\C[C@H]1CO1)C1CCC1

atom x y z dx dy dz Fx Fy Fz work
C1 -1.569 0.130 -2.262 -0.026 -0.006 -0.001 -2.796 -1.367 -2.820 -0.042
N2 -1.281 0.406 -0.973 -0.008 -0.050 -0.106 0.244 1.738 5.592 0.341
C3 -0.331 -0.019 -0.232 -0.039 0.089 0.049 1.471 -2.707 -4.091 0.249
C4 0.680 -1.085 -0.890 0.033 0.026 0.028 -2.570 -1.764 0.832 0.054
C5 1.787 -0.447 -1.659 -0.062 0.038 -0.077 0.077 -7.415 2.960 0.257
C6 1.858 0.827 -2.024 -0.040 -0.082 -0.005 0.028 7.559 -0.297 0.310
O7 2.395 0.320 -0.663 -0.174 -0.168 0.161 1.790 2.559 -1.667 0.505
C8 0.013 0.190 1.147 0.039 0.003 -0.013 -2.773 1.305 3.033 0.072
C9 -0.991 1.199 1.949 -0.020 0.092 0.001 -1.191 -6.823 -0.201 0.302
C10 -0.802 0.280 3.307 0.003 0.117 0.147 -1.117 -1.418 -9.200 0.761
C11 -0.415 -1.048 2.177 -0.074 -0.108 -0.007 -3.091 7.157 -1.351 0.267
H12 -0.691 -0.011 -2.865 -0.046 -0.036 0.006 0.322 -0.022 -0.812 0.009
H13 -2.202 -0.887 -2.320 -0.087 -0.094 0.005 1.178 2.119 -0.040 0.151
H14 -2.239 0.990 -2.663 -0.085 0.063 0.026 1.137 -1.647 0.259 0.097
H15 1.034 -1.843 0.035 0.025 -0.050 0.181 -0.491 1.993 -2.871 0.316
H16 0.042 -1.628 -1.627 -0.080 0.088 0.031 0.383 -0.363 0.809 0.019
H17 2.488 -1.171 -2.113 -0.007 0.019 -0.016 -0.480 0.336 -0.117 -0.006
H18 2.577 1.210 -2.768 0.022 0.023 0.065 0.052 -0.693 0.655 -0.014
H19 1.080 1.639 -1.871 0.041 0.093 -0.020 0.549 -1.621 -0.053 0.064
H20 1.055 0.506 1.202 0.038 0.010 -0.065 -0.079 -0.281 0.286 0.012
H21 -0.743 2.157 1.945 -0.062 0.009 -0.119 1.071 4.196 0.249 0.029
H22 -2.055 1.045 1.474 -0.082 -0.012 -0.054 2.028 0.301 1.100 0.115
H23 -1.646 0.043 3.752 0.036 0.085 -0.018 -3.563 -0.647 2.860 0.117
H24 0.051 0.428 3.749 0.039 -0.054 -0.056 4.193 1.053 2.925 0.029
H25 0.325 -1.565 2.543 -0.147 0.029 0.049 3.682 -3.253 1.538 0.280
H26 -1.278 -1.526 1.734 -0.096 0.016 -0.108 -0.057 -0.295 0.421 0.022

Sum of the work: 4.316 eV. Energy above the relaxed shape: 4.453 eV

CC(=O)O[C@H](C[SiH3])C(C)C

atom x y z dx dy dz Fx Fy Fz work
C1 0.982 1.429 3.076 -0.013 -0.002 -0.028 0.986 2.004 2.524 0.044
C2 0.681 0.304 2.258 0.043 0.061 -0.003 -2.359 -2.597 -1.904 0.127
O3 0.629 -0.863 2.585 -0.039 0.042 -0.046 0.764 0.450 0.300 0.012
O4 0.212 0.683 1.033 -0.071 0.061 0.010 0.743 0.060 -0.127 0.025
C5 -0.068 -0.393 0.088 0.002 0.047 -0.013 0.338 -0.220 0.175 0.006
C6 1.239 -0.973 -0.463 0.041 0.073 0.013 -1.125 -1.024 -0.983 0.067
Si7 0.943 -2.375 -1.742 0.025 0.025 0.000 0.163 -0.764 0.172 0.008
C8 -1.029 0.160 -0.932 -0.005 -0.011 -0.012 0.750 1.921 -0.514 0.009
C9 -0.417 1.274 -1.837 -0.047 0.019 -0.068 1.835 -0.482 3.950 0.182
C10 -2.247 0.635 -0.251 0.032 -0.062 -0.017 -1.105 3.725 -0.008 0.133
H11 0.158 2.155 3.107 -0.039 -0.014 0.038 0.279 -0.238 -0.359 0.011
H12 1.153 1.120 4.132 -0.019 0.009 0.008 -0.013 0.030 -0.866 0.003
H13 1.888 1.937 2.723 -0.006 0.039 0.020 -0.292 0.001 0.027 -0.001
H14 -0.620 -1.164 0.645 -0.020 0.037 -0.029 0.400 0.031 -0.084 0.002
H15 1.723 -1.507 0.335 -0.051 -0.028 -0.009 0.674 0.215 0.392 0.022
H16 1.868 -0.267 -1.001 0.053 -0.004 -0.080 0.138 0.297 0.531 0.018
H17 0.369 -1.933 -3.021 -0.061 -0.088 0.001 0.176 0.315 -0.161 0.019
H18 -0.099 -3.340 -1.269 -0.016 0.024 -0.027 0.309 0.182 0.161 0.002
H19 2.224 -3.187 -2.036 0.036 -0.079 -0.044 -0.803 0.724 0.289 0.049
H20 -1.383 -0.606 -1.559 -0.062 0.046 0.020 0.058 -1.461 -0.930 0.045
H21 -1.094 1.690 -2.485 0.003 0.016 -0.021 -1.606 0.745 -1.642 -0.021
H22 0.428 0.827 -2.329 -0.035 -0.042 0.026 0.375 0.277 -0.544 0.019
H23 -0.057 2.101 -1.118 -0.055 0.037 0.020 -0.359 -1.151 -1.242 0.024
H24 -2.044 1.555 0.383 -0.008 0.016 -0.029 0.077 -1.187 -0.362 0.005
H25 -2.646 -0.119 0.379 0.102 -0.043 0.003 -0.874 -0.568 0.380 0.032
H26 -2.968 1.108 -0.997 0.037 0.073 -0.025 0.470 -1.281 0.825 0.048

Sum of the work: 0.891 eV. Energy above the relaxed shape: 0.883 eV

O=C/C(O)=C\C(=O)COc1ccccc1

atom x y z dx dy dz Fx Fy Fz work
O1 -0.959 0.525 4.627 -0.066 -0.044 0.028 -2.587 3.416 4.351 -0.071
C2 -0.356 0.042 3.783 -0.004 0.044 0.110 2.672 -4.388 -5.626 0.411
C3 0.358 0.806 2.677 0.008 -0.024 0.025 -0.981 2.198 1.726 0.009
O4 0.218 2.131 2.907 -0.042 -0.010 0.017 0.245 -0.160 -0.068 0.005
C5 0.962 0.369 1.577 -0.039 -0.001 0.015 0.903 0.645 -0.572 0.022
C6 1.123 -1.003 1.266 -0.046 0.044 0.046 0.178 -3.180 -0.755 0.091
O7 0.887 -2.000 1.951 0.007 -0.011 0.014 -0.122 0.903 0.182 0.004
C8 1.737 -1.316 -0.102 -0.082 0.024 0.027 2.302 -1.264 0.632 0.101
O9 1.662 -0.288 -1.009 -0.014 0.027 0.076 -0.515 0.997 -1.547 0.042
C10 0.449 -0.077 -1.622 0.027 0.045 -0.022 -2.710 -2.241 2.039 0.109
C11 0.354 0.938 -2.547 0.044 0.015 -0.030 -4.045 -1.709 0.410 0.108
C12 -0.899 1.238 -3.132 0.018 0.035 -0.037 -2.254 -2.403 2.026 0.100
C13 -2.137 0.458 -2.733 -0.095 0.011 0.032 5.065 1.909 -1.848 0.260
C14 -1.896 -0.637 -1.919 0.024 -0.049 -0.067 0.930 2.847 -0.463 0.043
C15 -0.785 -0.865 -1.183 -0.093 0.018 0.077 5.580 1.007 -1.545 0.310
H16 -0.361 -1.037 3.588 -0.003 0.047 0.042 0.202 -0.200 0.287 -0.001
H17 -0.263 2.208 3.751 -0.010 -0.017 0.039 0.055 0.066 -0.197 0.005
H18 1.469 1.022 0.847 0.052 -0.072 -0.029 -0.728 0.063 0.673 0.031
H19 2.868 -1.436 0.077 -0.024 0.001 0.036 -1.509 0.201 -0.001 -0.018
H20 1.450 -2.324 -0.506 0.008 -0.026 -0.018 -0.265 0.974 0.468 0.018
H21 1.184 1.464 -2.702 -0.010 -0.032 0.059 3.095 2.184 -1.019 0.080
H22 -1.018 2.057 -3.788 -0.021 0.044 0.016 0.060 0.698 -0.621 -0.010
H23 -3.055 0.688 -3.237 -0.057 0.020 -0.021 -0.326 -0.119 0.169 -0.006
H24 -2.720 -1.035 -1.589 0.064 0.146 -0.003 -4.404 -3.037 1.423 0.365
H25 -0.561 -1.750 -0.572 0.067 -0.056 -0.021 -0.842 0.593 -0.121 0.044

Sum of the work: 2.051 eV. Energy above the relaxed shape: 2.115 eV

COC(=O)COC=O

atom x y z dx dy dz Fx Fy Fz work
C1 -1.239 0.611 -2.148 0.000 0.000 0.000 0.023 -0.026 -0.037 0.000
O2 -0.017 0.321 -1.453 0.000 0.000 0.000 -0.085 -0.060 -0.036 0.000
C3 -0.112 0.387 -0.121 0.000 0.000 0.000 0.687 0.574 -0.001 0.000
O4 -1.106 0.667 0.487 0.000 0.000 0.000 0.132 -0.205 0.009 0.000
C5 1.292 0.150 0.478 0.055 0.066 -0.018 -3.612 -4.751 1.121 0.266
O6 1.143 0.005 1.908 0.000 0.000 0.000 0.460 0.638 -0.227 0.000
C7 0.532 -1.104 2.353 0.000 0.000 0.000 0.104 0.091 -0.451 0.000
O8 0.146 -2.003 1.662 0.000 0.000 0.000 -0.011 -0.044 -0.013 0.000
H9 -1.566 1.623 -1.926 0.000 0.000 0.000 0.004 -0.002 0.011 0.000
H10 -1.006 0.503 -3.200 0.000 0.000 0.000 -0.013 0.000 0.013 0.000
H11 -2.012 -0.090 -1.848 0.000 0.000 0.000 -0.020 -0.011 -0.003 0.000
H12 1.624 -0.840 0.072 0.000 0.000 0.000 0.013 1.015 0.166 0.000
H13 1.920 0.901 0.279 0.000 0.000 0.000 2.313 2.738 -0.547 0.000
H14 0.455 -1.065 3.441 0.000 0.000 0.000 0.007 0.041 -0.007 0.000

Sum of the work: 0.266 eV. Energy above the relaxed shape: 0.248 eV